**Computed geometry and vibrations (isolated molecules, Å, at the energy minimum)**

C[C@H](O)CCc1ccccc1, C10H14O

25
C[C@H](O)CCc1ccccc1 C10H14O
C 1.8102 0.0456 -0.5955
H 0.0673 1.3923 -3.7616
C 0.2332 1.3346 0.8964
H -0.5318 -1.2816 0.3994
H -2.9336 -1.4355 0.9638
C -1.0533 0.5974 1.2774
H -1.8309 0.8117 0.5406
C 0.7431 0.9328 -0.4610
H 3.0805 -1.0423 -1.9395
H 0.0384 2.4085 0.9076
C 1.6229 0.1235 -2.9983
C -0.8829 -0.9061 1.3668
C 0.1239 1.4088 -1.6181
H 0.2172 -2.0896 2.4618
C -2.1808 -1.5982 1.7349
H -2.0330 -2.6740 1.8354
O 0.1227 -1.1418 2.3534
H -0.7028 2.1033 -1.5296
H -2.5580 -1.2125 2.6816
C 2.2495 -0.3559 -1.8538
C 0.5571 1.0098 -2.8768
H 1.9630 -0.1869 -3.9759
H 0.9929 1.1317 1.6498
H 2.2928 -0.3345 0.2957
H -1.4078 0.9589 2.2455

Frequencies (harmonic, cm-1): 34, 49, 70, 165, 196, 244, 266, 289, 357, 392, 411, 460, 481, 511, 587, 629, 712, 757, 777, 805, 861, 897, 929, 934, 976, 988, 1003, 1018, 1030, 1051, 1080, 1100, 1124, 1136, 1172, 1198, 1200, 1234, 1244, 1309, 1330, 1349, 1363, 1374, 1393, 1413, 1442, 1476, 1486, 1498, 1500, 1507, 1533, 1632, 1654, 3008, 3031, 3034, 3049, 3081, 3108, 3110, 3122, 3163, 3173, 3185, 3192, 3206, 3846
Zero-point energy: 137.1 kcal/mol
Entropy at 298.15 K (vibrations below 60 cm^-1 counted as 60): 429.9 J/(mol K)
Rotational constants (GHz): 2.094, 0.626, 0.594

C[C@H](O)COc1ccccc1, C9H12O2

23
C[C@H](O)COc1ccccc1 C9H12O2
H 3.7841 -1.1652 2.4379
C 3.3329 -0.7605 1.5353
H 1.6106 0.0379 2.5390
H 1.5401 0.8745 0.2215
H 3.7723 0.2155 1.3338
C -1.0557 0.2837 -0.2738
H -2.7266 -0.0068 1.0249
C -0.6239 0.6504 -1.5444
C 1.8376 -0.6497 1.7171
H 1.3689 -0.8032 -0.3682
O 1.3477 -1.9433 2.0254
C -2.9217 1.0043 -2.2152
C -3.3413 0.6374 -0.9374
H 0.3883 -1.8891 2.0190
H -1.2265 1.2907 -3.4940
C -1.5670 1.0078 -2.5079
H 0.4251 0.6619 -1.7955
C -2.4176 0.2792 0.0298
H -4.3943 0.6300 -0.6943
C 1.1702 -0.1251 0.4666
H 3.5622 -1.4311 0.7081
H -3.6438 1.2832 -2.9682
O -0.2218 -0.0824 0.7403

Frequencies (harmonic, cm-1): 42, 59, 108, 156, 219, 242, 253, 299, 407, 419, 438, 485, 513, 518, 606, 623, 702, 765, 830, 833, 884, 899, 958, 962, 978, 997, 1015, 1045, 1074, 1096, 1110, 1160, 1171, 1192, 1200, 1274, 1279, 1294, 1330, 1359, 1364, 1399, 1423, 1457, 1492, 1496, 1505, 1511, 1536, 1638, 1654, 3009, 3014, 3048, 3070, 3127, 3140, 3185, 3191, 3204, 3213, 3222, 3819
Zero-point energy: 122.2 kcal/mol
Entropy at 298.15 K (vibrations below 60 cm^-1 counted as 60): 422.6 J/(mol K)
Rotational constants (GHz): 3.321, 0.505, 0.454

C[C@H](O)Cc1ccccc1, C9H12O

22
C[C@H](O)Cc1ccccc1 C9H12O
H -2.5065 1.1068 -3.3183
H 1.6074 -0.2543 3.3249
H 1.1431 -0.6241 -1.8931
C -1.7910 0.9519 -2.5234
C -1.9933 1.5347 -1.2758
H 1.1483 1.1794 1.2750
C 1.0215 0.2818 0.6666
H -1.2331 1.7919 0.7124
H -2.8669 2.1466 -1.1000
C -0.6609 0.1742 -2.7425
C 0.0677 0.5538 -0.4620
C 0.2611 -0.0219 -1.7178
H -0.1821 -1.8910 0.0805
H 1.9999 0.0003 0.2732
O 0.3945 -2.0617 0.8304
C 0.5270 -0.8531 1.5651
H -0.4486 -0.5675 1.9772
C -1.0719 1.3346 -0.2557
H 2.4633 -1.4118 2.2924
H -0.4927 -0.2781 -3.7098
C 1.4896 -1.1349 2.6951
H 1.1236 -1.9573 3.3057

Frequencies (harmonic, cm-1): 48, 79, 95, 230, 248, 300, 345, 368, 414, 432, 466, 513, 604, 629, 714, 759, 828, 856, 863, 915, 934, 960, 990, 1007, 1019, 1050, 1065, 1080, 1114, 1166, 1174, 1199, 1225, 1233, 1292, 1317, 1335, 1362, 1388, 1403, 1447, 1480, 1488, 1493, 1508, 1533, 1631, 1654, 2989, 3040, 3046, 3094, 3125, 3135, 3170, 3176, 3188, 3196, 3208, 3807
Zero-point energy: 119.3 kcal/mol
Entropy at 298.15 K (vibrations below 60 cm^-1 counted as 60): 401.3 J/(mol K)
Rotational constants (GHz): 3.207, 0.761, 0.695

C[C@H](O)N(C)C, C4H11NO

17
C[C@H](O)N(C)C C4H11NO
H -0.2963 -1.8096 -0.5836
H -0.3868 -0.6741 -1.9474
H 1.1164 -1.5426 -1.6153
H 0.9661 -1.1133 1.4380
H -2.0773 -0.3063 0.0024
H 0.1341 1.6409 0.7966
C 1.5171 -0.4283 0.7774
H 1.8692 0.4143 1.3706
H 2.3849 -0.9625 0.3937
N 0.7239 0.0505 -0.3372
H -0.0123 1.9812 -1.5099
H -2.2384 1.1089 1.0414
O -0.7968 1.6774 -1.0452
H -1.2721 -0.2687 1.5829
C -1.5555 0.3275 0.7161
C 0.2569 -1.0545 -1.1582
C -0.3333 0.9590 0.0778

Frequencies (harmonic, cm-1): 110, 216, 243, 272, 279, 308, 364, 398, 446, 494, 595, 797, 919, 981, 1060, 1074, 1100, 1126, 1156, 1198, 1254, 1289, 1331, 1394, 1414, 1440, 1450, 1471, 1492, 1492, 1500, 1510, 1519, 1529, 2956, 2969, 3004, 3052, 3074, 3084, 3121, 3132, 3139, 3142, 3817
Zero-point energy: 96.8 kcal/mol
Entropy at 298.15 K (vibrations below 60 cm^-1 counted as 60): 345.9 J/(mol K)
Rotational constants (GHz): 4.726, 2.761, 2.514

C[C@H](O)OC(F)(F)F, C3H5F3O2

13
C[C@H](O)OC(F)(F)F C3H5F3O2
O -0.1222 0.5928 0.6946
H -1.7632 -0.7504 -0.7741
F 0.4612 -0.9859 2.1503
H 2.0005 0.6755 -0.8115
H 1.2174 0.0978 -2.2972
C 0.0497 -0.1475 -0.5407
O -1.1396 -0.1956 -1.2482
C 1.0602 0.6088 -1.3512
H 0.3984 -1.1466 -0.2735
H 0.6824 1.6097 -1.5455
C -0.4912 -0.1354 1.7483
F -0.7754 0.6698 2.7520
F -1.5783 -0.8931 1.4965

Frequencies (harmonic, cm-1): 58, 102, 191, 231, 329, 359, 414, 443, 490, 538, 610, 663, 690, 834, 932, 995, 1081, 1121, 1159, 1187, 1269, 1311, 1337, 1411, 1421, 1488, 1497, 1500, 3066, 3068, 3158, 3162, 3840
Zero-point energy: 57.1 kcal/mol
Entropy at 298.15 K (vibrations below 60 cm^-1 counted as 60): 368.2 J/(mol K)
Rotational constants (GHz): 3.622, 1.432, 1.283

C[C@H](O)S, C2H6OS

10
C[C@H](O)S C2H6OS
C -0.0762 0.0996 0.5087
H -0.8990 -1.5296 -0.6229
H 2.0745 -0.3987 -0.3260
H -1.6977 0.0359 -0.8767
H -0.6678 -0.1379 1.3976
H -0.1149 -0.2752 -1.5988
H 0.5624 1.8453 1.0461
S 1.5327 -0.6730 0.8669
O 0.0259 1.4934 0.3319
C -0.7400 -0.4598 -0.7266

Frequencies (harmonic, cm-1): 250, 258, 313, 342, 413, 459, 647, 878, 930, 1040, 1109, 1145, 1286, 1338, 1392, 1428, 1490, 1501, 2697, 3026, 3051, 3130, 3150, 3830
Zero-point energy: 50.2 kcal/mol
Entropy at 298.15 K (vibrations below 60 cm^-1 counted as 60): 305.0 J/(mol K)
Rotational constants (GHz): 8.823, 4.526, 3.299